**Enthalpies of homolysis of C=CCSC=Cc1ccc([N+](=O)[O-])cc1, calculated (isolated molecules, 298.15 K, ±0.03 eV)**

bond: radicals formed; enthalpy of homolysis (eV)
C-C: [CH]=CSCC=C + O=[N+]([O-])c1cc[c]cc1; 5.130
C-H: C=CCSC=Cc1c[c]c([N+](=O)[O-])cc1 + hydrogen atom ([H]); 5.001
C-H: [CH]=CCSC=Cc1ccc([N+](=O)[O-])cc1 + hydrogen atom ([H]); 4.852
C-H: C=CCSC=Cc1[c]cc([N+](=O)[O-])cc1 + hydrogen atom ([H]); 4.812
C-H: C=[C]CSC=Cc1ccc([N+](=O)[O-])cc1 + hydrogen atom ([H]); 4.683
C-H: C=CCSC=[C]c1ccc([N+](=O)[O-])cc1 + hydrogen atom ([H]); 4.510
C-H: C=CCS[C]=Cc1ccc([N+](=O)[O-])cc1 + hydrogen atom ([H]); 4.474
C-C: vinyl radical ([CH]=C) + [CH2]SC=Cc1ccc([N+](=O)[O-])cc1; 4.099
C-S: C=CC[S] + [CH]=Cc1ccc([N+](=O)[O-])cc1; 3.809
C-H: C=C[CH]SC=Cc1ccc([N+](=O)[O-])cc1 + hydrogen atom ([H]); 3.644
C-N: C=CCSC=Cc1cc[c]cc1 + O=[N+][O-]; 3.233
C-S: allyl radical ([CH2]C=C) + O=[N+]([O-])c1ccc(C=C[S])cc1; 2.265